Computed positions (Å) and forces (kJ/mol/Å, ±0.9), distorted molecules. Atoms in the order of the SMILES, hydrogens last

# N#CCC[C@@H](CC=O)CC(=O)O

Energy above the relaxed shape: 515.3 kJ/mol

atom x y z Fx Fy Fz
N1 0.932 -2.304 3.135 320.1 488.0 -973.5
C2 1.360 -1.720 1.974 -249.9 -547.9 1130.0
C3 2.123 -1.105 0.955 -107.1 654.1 394.3
C4 1.188 0.388 0.682 170.9 -494.7 -41.9
C5 -0.214 0.068 0.493 -221.9 361.2 -178.5
C6 -0.816 1.540 0.224 -157.4 -399.9 200.3
C7 -2.317 1.431 0.347 -167.1 553.8 -190.2
O8 -3.142 0.633 0.644 61.1 -183.2 63.2
C9 -0.633 -0.850 -0.696 595.4 -208.1 288.0
C10 0.211 -0.576 -1.945 -633.9 158.8 -30.7
O11 1.235 -0.931 -2.365 218.4 -49.1 -9.8
O12 -0.739 0.197 -2.789 29.5 -159.2 393.3
H13 3.107 -0.655 1.066 8.5 -91.9 61.4
H14 1.953 -1.575 0.151 -42.5 -337.4 -606.9
H15 1.329 0.983 1.507 59.0 142.5 157.3
H16 1.579 0.710 -0.233 94.0 99.4 -100.1
H17 -0.758 -0.116 1.385 -13.4 -126.2 78.0
H18 -0.617 1.949 -0.683 48.3 74.6 -298.4
H19 -0.455 2.274 0.889 21.5 65.2 132.1
H20 -2.822 2.527 -0.030 119.4 -191.8 76.2
H21 -1.661 -0.901 -0.771 -177.1 -16.0 -69.9
H22 -0.125 -1.831 -0.274 -164.6 109.8 -108.5
H23 -0.167 0.320 -3.473 188.7 97.9 -365.7

# C[C@@H](Cl)c1ccc(F)cc1

Energy above the relaxed shape: 373.5 kJ/mol

atom x y z Fx Fy Fz
C1 -1.617 -0.857 -1.697 -682.0 130.0 -1.2
C2 -0.767 -1.279 -0.662 -47.3 -825.2 -2.5
Cl3 0.485 -2.376 -1.786 2.4 28.2 62.2
C4 -0.075 -0.324 0.007 528.1 327.6 221.0
C5 0.092 -0.343 1.441 -499.7 -547.9 -614.4
C6 0.761 0.526 2.039 384.6 679.6 565.5
C7 1.381 1.693 1.490 -200.2 -492.5 -401.7
F8 2.049 2.554 2.151 73.0 149.1 114.8
C9 1.378 1.619 0.051 46.5 39.2 262.0
C10 0.829 0.588 -0.707 -276.0 -36.2 774.4
H11 -2.515 -0.235 -1.092 191.4 -114.9 -136.7
H12 -1.219 -0.115 -2.348 46.2 18.8 -62.9
H13 -2.262 -1.650 -2.206 142.0 92.3 40.6
H14 -1.153 -2.356 0.018 74.7 368.4 -172.4
H15 -0.477 -1.124 1.968 41.5 43.4 -15.0
H16 0.631 0.452 3.098 70.8 28.5 80.1
H17 1.854 2.442 -0.373 87.5 100.2 -122.9
H18 0.867 0.722 -1.656 16.5 11.1 -591.2

# C=C(C#N)CO/C=C/S

Energy above the relaxed shape: 168.6 kJ/mol

atom x y z Fx Fy Fz
C1 -2.558 0.788 0.530 7.6 29.3 -38.5
C2 -1.567 1.063 -0.321 -43.9 173.4 -177.0
C3 -1.750 2.133 -1.462 235.4 -1840.9 2014.5
N4 -1.832 2.816 -2.214 -196.1 1621.1 -1780.9
C5 -0.211 0.418 -0.297 -6.4 19.1 -18.0
O6 -0.177 -0.521 0.752 -5.0 3.0 -0.7
C7 0.990 -1.187 0.915 3.2 0.1 -0.5
C8 2.111 -1.039 0.201 0.0 -0.4 0.1
S9 3.560 -1.910 0.702 -0.6 -0.1 0.1
H10 -3.506 1.296 0.452 0.1 -1.7 1.6
H11 -2.417 0.053 1.305 4.2 -1.1 -0.5
H12 -0.017 -0.074 -1.255 1.0 -1.0 -0.3
H13 0.560 1.181 -0.150 1.1 -0.8 0.3
H14 0.929 -1.886 1.736 -0.6 -0.1 0.1
H15 2.199 -0.341 -0.617 -0.3 0.0 -0.1
H16 3.674 -2.698 -0.375 0.2 0.2 0.0

# C=CC/C=C\C=N\CCl

Energy above the relaxed shape: 104.2 kJ/mol

atom x y z Fx Fy Fz
C1 2.586 -1.475 0.152 -297.4 120.2 -154.7
C2 2.516 -0.159 -0.240 665.1 -301.5 371.7
C3 1.590 0.583 -0.928 -426.6 211.1 -149.3
C4 0.474 -0.277 -1.506 38.2 107.6 54.3
C5 -0.777 -0.411 -1.082 117.5 239.3 327.7
C6 -1.361 0.192 0.158 -18.6 37.5 -116.8
N7 -2.604 0.014 0.466 137.8 -76.3 -36.6
C8 -3.033 0.636 1.668 245.3 259.5 -5.4
Cl9 -4.224 1.887 1.212 -10.1 -7.1 28.8
H10 3.384 -1.967 0.658 49.1 21.4 26.7
H11 1.663 -2.089 -0.065 119.2 40.3 23.8
H12 3.469 0.427 0.074 -150.7 -78.1 -58.3
H13 1.176 1.342 -0.220 8.0 -33.7 -51.1
H14 2.034 1.190 -1.728 3.6 -25.7 6.4
H15 0.750 -0.839 -2.354 31.7 -54.8 -93.7
H16 -1.427 -0.999 -1.543 -244.9 -248.3 -209.4
H17 -0.710 0.909 0.679 -22.3 -30.0 36.6
H18 -2.146 1.182 2.201 -148.0 -68.8 -77.3
H19 -3.445 -0.020 2.363 -97.0 -112.6 76.6